Molecules relaxed and distorted, calculated positions (Å). Atoms in the order of the SMILES, hydrogens last

# O=[N+]([O-])CC(=S)OCC(F)F

0.301 eV higher:
{"atoms": ["O", "N", "O", "C", "C", "S", "O", "C", "C", "F", "F", "H", "H", "H", "H", "H"],
 "positions": [[0.035, -0.731, 2.618], [-0.058, -1.681, 1.82], [0.577, -2.683, 1.792], [-1.184, -1.599, 0.843], [-1.236, -0.27, 0.202], [-2.583, 0.598, 0.018], [-0.015, 0.068, -0.308], [0.211, 1.298, -0.93], [1.674, 1.397, -1.217], [1.947, 0.477, -2.177], [1.902, 2.599, -1.79], [-1.024, -2.377, 0.087], [-2.093, -1.762, 1.367], [-0.1, 2.12, -0.219], [-0.422, 1.351, -1.812], [2.29, 1.212, -0.409]]}

Relaxed:
{"atoms": ["O", "N", "O", "C", "C", "S", "O", "C", "C", "F", "F", "H", "H", "H", "H", "H"],
 "positions": [[0.047, -0.738, 2.601], [-0.073, -1.682, 1.836], [0.609, -2.691, 1.83], [-1.19, -1.601, 0.84], [-1.218, -0.247, 0.185], [-2.556, 0.649, 0.015], [0.0, 0.047, -0.261], [0.188, 1.305, -0.903], [1.653, 1.375, -1.247], [1.951, 0.453, -2.192], [1.9, 2.599, -1.77], [-1.011, -2.384, 0.108], [-2.11, -1.778, 1.385], [-0.084, 2.113, -0.228], [-0.414, 1.366, -1.808], [2.308, 1.214, -0.392]]}

# O/C(=C\Oc1ccccc1)Cc1ccco1

Relaxed:
{"atoms": ["O", "C", "C", "O", "C", "C", "C", "C", "C", "C", "C", "C", "C", "C", "C", "O", "H", "H", "H", "H", "H", "H", "H", "H", "H", "H", "H", "H"],
 "positions": [[-0.104, -2.273, -2.165], [0.607, -1.347, -1.466], [0.056, -0.222, -1.01], [-1.267, 0.031, -1.326], [-2.08, 0.454, -0.302], [-1.746, 0.313, 1.039], [-2.641, 0.76, 2.008], [-3.854, 1.33, 1.647], [-4.176, 1.457, 0.297], [-3.291, 1.024, -0.679], [2.041, -1.732, -1.296], [2.806, -0.83, -0.398], [3.744, 0.123, -0.618], [4.082, 0.665, 0.665], [3.32, -0.003, 1.563], [2.533, -0.92, 0.936], [-1.004, -1.939, -2.247], [0.592, 0.532, -0.457], [-0.812, -0.15, 1.324], [-2.385, 0.65, 3.052], [-4.544, 1.671, 2.405], [-5.117, 1.9, 0.003], [-3.52, 1.121, -1.732], [2.525, -1.749, -2.273], [2.069, -2.754, -0.911], [4.143, 0.405, -1.575], [4.794, 1.44, 0.886], [3.226, 0.042, 2.632]]}

0.320 eV higher:
{"atoms": ["O", "C", "C", "O", "C", "C", "C", "C", "C", "C", "C", "C", "C", "C", "C", "O", "H", "H", "H", "H", "H", "H", "H", "H", "H", "H", "H", "H"],
 "positions": [[-0.104, -2.273, -2.165], [0.607, -1.347, -1.466], [0.056, -0.222, -1.01], [-1.267, 0.031, -1.326], [-2.08, 0.454, -0.302], [-1.746, 0.313, 1.039], [-2.641, 0.76, 2.008], [-3.854, 1.33, 1.647], [-4.176, 1.457, 0.297], [-3.291, 1.024, -0.679], [2.041, -1.732, -1.296], [2.806, -0.83, -0.398], [3.744, 0.123, -0.618], [4.138, 0.726, 0.682], [3.32, -0.003, 1.563], [2.533, -0.92, 0.936], [-1.004, -1.939, -2.247], [0.592, 0.532, -0.457], [-0.812, -0.15, 1.324], [-2.385, 0.65, 3.052], [-4.544, 1.671, 2.405], [-5.117, 1.9, 0.003], [-3.52, 1.121, -1.732], [2.525, -1.749, -2.273], [2.069, -2.754, -0.911], [4.143, 0.405, -1.575], [4.794, 1.44, 0.886], [3.226, 0.042, 2.632]]}

# N#CC[C@@](N)(C#N)CO

6.950 eV higher:
{"atoms": ["N", "C", "C", "C", "N", "C", "N", "C", "O", "H", "H", "H", "H", "H", "H", "H"],
 "positions": [[0.213, -2.597, -2.035], [-0.446, -1.691, -1.356], [-0.822, -0.809, -0.227], [0.19, 0.289, -0.338], [1.236, -0.293, 0.288], [0.425, 1.131, -1.353], [0.551, 1.866, -2.37], [-0.27, 1.146, 0.93], [-0.616, 0.289, 2.13], [-1.073, -1.288, 0.437], [-1.856, -0.329, -0.942], [1.484, -0.97, -0.281], [1.994, 0.28, 0.433], [-1.124, 1.563, 0.754], [0.272, 2.05, 1.059], [0.239, -0.063, 2.342]]}

Relaxed:
{"atoms": ["N", "C", "C", "C", "N", "C", "N", "C", "O", "H", "H", "H", "H", "H", "H", "H"],
 "positions": [[0.082, -2.666, -2.007], [-0.386, -1.875, -1.306], [-0.907, -0.857, -0.396], [0.124, 0.249, -0.133], [1.359, -0.347, 0.356], [0.315, 1.058, -1.356], [0.482, 1.724, -2.288], [-0.405, 1.176, 0.976], [-0.62, 0.457, 2.16], [-1.153, -1.321, 0.557], [-1.814, -0.426, -0.817], [1.673, -1.089, -0.258], [2.097, 0.348, 0.385], [-1.356, 1.611, 0.676], [0.315, 1.988, 1.116], [0.193, -0.031, 2.334]]}

# C[S@@](=O)[C@@H]1[C@@H]2CCC[C@@H]21

1.739 eV higher:
{"atoms": ["C", "S", "O", "C", "C", "C", "C", "C", "C", "H", "H", "H", "H", "H", "H", "H", "H", "H", "H", "H", "H"],
 "positions": [[-2.484, -1.3, 0.63], [-1.695, 0.378, 0.322], [-2.35, 1.305, 1.254], [-0.116, -0.062, 1.082], [1.217, 0.667, 0.747], [1.248, 1.592, -0.445], [0.768, 0.607, -1.585], [1.048, -0.7, -1.111], [0.963, -0.792, 0.386], [-1.962, -1.971, 0.074], [-3.455, -1.117, 0.31], [-2.504, -1.336, 1.851], [-0.233, -0.348, 2.14], [1.782, 0.952, 1.672], [2.235, 1.892, -0.584], [0.561, 2.435, -0.337], [-0.167, 0.88, -1.86], [1.422, 0.866, -2.54], [1.948, -1.111, -1.376], [0.2, -1.468, -1.579], [1.481, -1.535, 0.911]]}

Relaxed:
{"atoms": ["C", "S", "O", "C", "C", "C", "C", "C", "C", "H", "H", "H", "H", "H", "H", "H", "H", "H", "H", "H", "H"],
 "positions": [[-2.469, -1.209, 0.67], [-1.691, 0.381, 0.363], [-2.336, 1.35, 1.28], [-0.13, -0.056, 1.096], [1.137, 0.702, 0.808], [1.218, 1.574, -0.429], [0.824, 0.675, -1.617], [1.029, -0.776, -1.145], [1.007, -0.735, 0.371], [-1.93, -1.983, 0.126], [-3.494, -1.139, 0.317], [-2.454, -1.399, 1.742], [-0.277, -0.341, 2.132], [1.732, 0.972, 1.669], [2.248, 1.919, -0.532], [0.584, 2.458, -0.358], [-0.215, 0.841, -1.885], [1.425, 0.894, -2.498], [2.008, -1.145, -1.452], [0.284, -1.453, -1.567], [1.501, -1.53, 0.911]]}

# FC(F)/C=C\[C@@H]1C[C@@H]1c1ccncc1

Relaxed:
{"atoms": ["F", "C", "F", "C", "C", "C", "C", "C", "C", "C", "C", "N", "C", "C", "H", "H", "H", "H", "H", "H", "H", "H", "H", "H", "H"],
 "positions": [[-3.324, 3.414, 0.613], [-2.855, 2.265, 0.05], [-3.299, 2.264, -1.241], [-1.372, 2.258, 0.082], [-0.616, 1.246, 0.514], [-1.076, -0.052, 1.032], [-0.231, -0.754, 2.07], [-0.28, -1.302, 0.683], [0.889, -1.216, -0.235], [2.202, -1.262, 0.22], [3.242, -1.182, -0.701], [3.064, -1.061, -2.016], [1.799, -1.023, -2.447], [0.695, -1.094, -1.61], [-3.328, 1.431, 0.561], [-0.91, 3.164, -0.291], [0.459, 1.373, 0.471], [-2.142, -0.202, 1.111], [0.671, -0.244, 2.374], [-0.74, -1.29, 2.855], [-0.892, -2.182, 0.537], [2.419, -1.365, 1.273], [4.269, -1.215, -0.362], [1.665, -0.922, -3.517], [-0.304, -1.042, -2.022]]}

2.111 eV higher:
{"atoms": ["F", "C", "F", "C", "C", "C", "C", "C", "C", "C", "C", "N", "C", "C", "H", "H", "H", "H", "H", "H", "H", "H", "H", "H", "H"],
 "positions": [[-3.343, 3.471, 0.677], [-2.881, 2.337, 0.002], [-3.344, 2.248, -1.211], [-1.381, 2.266, 0.065], [-0.525, 1.245, 0.532], [-1.122, -0.098, 1.03], [-0.268, -0.697, 2.103], [-0.288, -1.353, 0.68], [0.884, -1.275, -0.3], [2.281, -1.216, 0.221], [3.225, -1.238, -0.713], [3.099, -0.981, -1.991], [1.765, -1.025, -2.324], [0.648, -1.111, -1.549], [-3.292, 1.444, 0.586], [-0.886, 3.179, -0.218], [0.511, 1.387, 0.452], [-2.178, -0.177, 1.135], [0.742, -0.234, 2.394], [-0.801, -1.295, 2.837], [-0.894, -2.241, 0.606], [2.394, -1.335, 1.293], [4.277, -1.273, -0.395], [1.655, -0.899, -3.508], [-0.311, -1.024, -2.015]]}

# CC#C[C@@H]1NC(=O)[C@@H]1c1ccc(Cl)cc1

Relaxed:
{"atoms": ["C", "C", "C", "C", "N", "C", "O", "C", "C", "C", "C", "C", "Cl", "C", "C", "H", "H", "H", "H", "H", "H", "H", "H", "H", "H"],
 "positions": [[2.849, -1.905, -0.634], [1.811, -1.546, 0.327], [0.949, -1.243, 1.114], [-0.098, -0.842, 2.04], [-1.253, -1.74, 2.118], [-2.159, -0.861, 1.595], [-3.321, -0.96, 1.31], [-1.103, 0.26, 1.522], [-0.825, 0.88, 0.191], [0.081, 1.938, 0.106], [0.415, 2.498, -1.119], [-0.173, 1.993, -2.272], [0.236, 2.685, -3.806], [-1.084, 0.95, -2.212], [-1.406, 0.396, -0.978], [2.528, -2.746, -1.246], [3.061, -1.066, -1.293], [3.768, -2.183, -0.123], [0.322, -0.61, 3.019], [-1.31, -2.73, 2.289], [-1.274, 1.019, 2.284], [0.536, 2.326, 1.008], [1.117, 3.316, -1.186], [-1.538, 0.579, -3.12], [-2.127, -0.408, -0.929]]}

1.399 eV higher:
{"atoms": ["C", "C", "C", "C", "N", "C", "O", "C", "C", "C", "C", "C", "Cl", "C", "C", "H", "H", "H", "H", "H", "H", "H", "H", "H", "H"],
 "positions": [[2.843, -1.835, -0.586], [1.818, -1.549, 0.312], [0.898, -1.243, 1.142], [-0.127, -0.857, 2.044], [-1.3, -1.789, 2.124], [-2.19, -0.86, 1.659], [-3.374, -0.948, 1.26], [-1.129, 0.251, 1.54], [-0.794, 0.899, 0.209], [0.033, 1.926, 0.063], [0.436, 2.493, -1.176], [-0.16, 1.995, -2.267], [0.265, 2.743, -3.798], [-1.055, 0.884, -2.201], [-1.386, 0.357, -1.017], [2.474, -2.76, -1.224], [3.094, -1.074, -1.25], [3.729, -2.24, -0.126], [0.328, -0.661, 3.019], [-1.347, -2.691, 2.292], [-1.255, 1.046, 2.278], [0.531, 2.378, 0.988], [1.083, 3.308, -1.177], [-1.557, 0.604, -3.16], [-2.175, -0.366, -0.929]]}